Computed binding of pairs of molecules (isolated molecules, best geometry found, against the relaxed molecules far apart, from a machine-learned potential, ±0.1 kcal/mol):

{"pair": "OC=O with carbon dioxide, O=C=O", "energy_gained_on_contact_kcal_per_mol": 4.5, "closest_contact": "H···O 2.04 Å"}

8
OC=O and O=C=O, energy gained on contact 4.5 kcal/mol
O -1.3519 1.0035 0.0647
C -0.2410 1.2863 0.7462
O 0.7596 0.6209 0.7470
H -1.1966 0.1756 -0.4157
H -0.3658 2.2136 1.3095
O -0.2909 -1.5116 -1.1286
C 0.8026 -1.7563 -0.8088
O 1.8840 -2.0320 -0.5144